Deprotonation enthalpies of COCOCC(C)=O (calculated, gas phase, 298.15 K, from a machine-learned potential, ±0.02 eV):

ion formed: atom; deprotonation enthalpy (eV)
COCO[CH-]C(C)=O: C; 15.711
[CH2-]C(=O)COCOC: C; 15.741